# Bond strengths (calculated, gas phase, 298.15 K, ±0.5 kcal/mol)

## C=CC(S)NC=CCO

bond: radicals formed; bond dissociation enthalpy (kcal/mol)
- C-S: C=C[CH]NC=CCO + [SH]; 53.7
- C-N: C=C[CH]S + [NH]C=CCO; 53.9
- C-O: [CH2]C=CNC(S)C=C + [OH]; 76.7
- C-H: C=C[C](S)NC=CCO + [H]; 78.2
- C-H: C=CC(S)NC=C[CH]O + [H]; 81.8
- N-H: C=CC(S)[N]C=CCO + [H]; 85.3
- S-H: C=CC([S])NC=CCO + [H]; 86.9
- C-C: [CH]=C + OCC=CN[CH]S; 88.9
- C-N: C=CC([NH])S + [CH]=CCO; 98.5
- C-C: [CH]=CNC(S)C=C + [CH2]O; 100.0
- O-H: C=CC(S)NC=CC[O] + [H]; 105.4
- C-H: C=CC(S)N[C]=CCO + [H]; 107.6
- C-H: C=[C]C(S)NC=CCO + [H]; 108.3
- C-H: C=CC(S)NC=[C]CO + [H]; 111.2
- C-H: [CH]=CC(S)NC=CCO + [H]; 111.9

## C=CC(S)NC=Cc1ccco1

- C-N: C=C[CH]S + [NH]C=Cc1ccco1; 47.4
- C-S: C=C[CH]NC=Cc1ccco1 + [SH]; 51.0
- C-H: C=C[C](S)NC=Cc1ccco1 + [H]; 77.2
- N-H: C=CC(S)[N]C=Cc1ccco1 + [H]; 79.5
- S-H: C=CC([S])NC=Cc1ccco1 + [H]; 86.8
- C-C: [CH]=C + S[CH]NC=Cc1ccco1; 87.8
- C-N: C=CC([NH])S + [CH]=Cc1ccco1; 101.5
- C-H: C=CC(S)NC=[C]c1ccco1 + [H]; 104.9
- C-H: C=CC(S)N[C]=Cc1ccco1 + [H]; 107.7
- C-H: C=[C]C(S)NC=Cc1ccco1 + [H]; 108.8
- C-H: [CH]=CC(S)NC=Cc1ccco1 + [H]; 111.7
- C-H: C=CC(S)NC=Cc1c[c]co1 + [H]; 119.8
- C-H: C=CC(S)NC=Cc1cc[c]o1 + [H]; 120.1
- C-H: C=CC(S)NC=Cc1[c]cco1 + [H]; 120.2
- C-C: [CH]=CNC(S)C=C + [c]1ccco1; 130.3

## C=CC([SiH3])NC=C[Si](C)(C)C

- C-N: C=C[CH][SiH3] + C[Si](C)(C)C=C[NH]; 55.5
- C-Si: C=C[CH]NC=C[Si](C)(C)C + [SiH3]; 60.7
- C-H: C=C[C]([SiH3])NC=C[Si](C)(C)C + [H]; 75.8
- N-H: C=CC([SiH3])[N]C=C[Si](C)(C)C + [H]; 84.8
- C-C: [CH]=C + C[Si](C)(C)C=CN[CH][SiH3]; 85.7
- C-Si: C=CC([SiH3])NC=C[Si](C)C + [CH3]; 91.4
- Si-H: C=CC([SiH2])NC=C[Si](C)(C)C + [H]; 92.4
- C-N: C=CC([NH])[SiH3] + [CH]=C[Si](C)(C)C; 95.3
- C-H: [CH2][Si](C)(C)C=CNC([SiH3])C=C + [H]; 101.3
- C-H: C=CC([SiH3])NC=[C][Si](C)(C)C + [H]; 104.6
- C-Si: [CH]=CNC([SiH3])C=C + C[Si](C)C; 106.1
- C-H: C=CC([SiH3])N[C]=C[Si](C)(C)C + [H]; 106.3
- C-H: C=[C]C([SiH3])NC=C[Si](C)(C)C + [H]; 107.9
- C-H: [CH]=CC([SiH3])NC=C[Si](C)(C)C + [H]; 111.7

## C=CC=CNC(C=C)CO

- C-N: C=CC=C[NH] + C=C[CH]CO; 53.2
- C-C: C=C[CH]NC=CC=C + [CH2]O; 65.4
- N-H: C=CC=C[N]C(C=C)CO + [H]; 78.6
- C-H: C=CC=CN[C](C=C)CO + [H]; 79.6
- C-C: C=CC=CN[CH]CO + [CH]=C; 90.7
- C-H: C=CC=CNC([CH]O)C=C + [H]; 94.7
- C-O: [CH2]C(C=C)NC=CC=C + [OH]; 96.7
- C-H: C=[C]C=CNC(C=C)CO + [H]; 98.2
- C-N: [CH]=CC=C + C=CC([NH])CO; 101.1
- O-H: C=CC=CNC(C=C)C[O] + [H]; 105.7
- C-H: C=C[C]=CNC(C=C)CO + [H]; 106.3
- C-H: C=CC=[C]NC(C=C)CO + [H]; 107.2
- C-H: C=[C]C(CO)NC=CC=C + [H]; 107.5
- C-H: [CH]=CC(CO)NC=CC=C + [H]; 111.5
- C-H: [CH]=CC=CNC(C=C)CO + [H]; 111.8
- C-C: [CH]=C + [CH]=CNC(C=C)CO; 117.7

## C=CC=CNC(C=C)OC(C)=O

- C-N: C=CC=C[NH] + C=C[CH]OC(C)=O; 53.5
- C-O: C=C[CH]NC=CC=C + CC([O])=O; 70.5
- N-H: C=CC=C[N]C(C=C)OC(C)=O + [H]; 82.6
- C-H: C=CC=CN[C](C=C)OC(C)=O + [H]; 83.2
- C-C: C=CC=CNC(C=C)O[C]=O + [CH3]; 93.9
- C-C: C=CC=CN[CH]OC(C)=O + [CH]=C; 97.4
- C-H: [CH2]C(=O)OC(C=C)NC=CC=C + [H]; 98.6
- C-H: C=[C]C=CNC(C=C)OC(C)=O + [H]; 101.6
- C-O: C=CC=CNC([O])C=C + C[C]=O; 101.9
- C-N: [CH]=CC=C + C=CC([NH])OC(C)=O; 103.7
- C-H: C=C[C]=CNC(C=C)OC(C)=O + [H]; 108.5
- C-H: C=CC=[C]NC(C=C)OC(C)=O + [H]; 108.5
- C-H: C=[C]C(NC=CC=C)OC(C)=O + [H]; 110.6
- C-H: [CH]=CC=CNC(C=C)OC(C)=O + [H]; 111.3
- C-H: [CH]=CC(NC=CC=C)OC(C)=O + [H]; 112.0
- C-C: [CH]=C + [CH]=CNC(C=C)OC(C)=O; 117.4

## C=CCNC=CB(O)O

- C-N: [CH2]C=C + [NH]C=CB(O)O; 60.9
- C-H: C=C[CH]NC=CB(O)O + [H]; 77.1
- N-H: C=CC[N]C=CB(O)O + [H]; 89.8
- C-C: [CH]=C + [CH2]NC=CB(O)O; 90.9
- C-N: C=CC[NH] + [CH]=CB(O)O; 103.2
- C-H: C=CCN[C]=CB(O)O + [H]; 106.7
- C-H: C=[C]CNC=CB(O)O + [H]; 108.2
- C-H: C=CCNC=[C]B(O)O + [H]; 110.1
- C-H: [CH]=CCNC=CB(O)O + [H]; 111.6
- O-H: C=CCNC=CB([O])O + [H]; 116.0
- C-B: [CH]=CNCC=C + O[B]O; 122.4
- B-O: C=CCNC=C[B]O + [OH]; 149.1

## C=CCNC=CBr

- C-N: [CH2]C=C + [NH]C=CBr; 57.5
- C-H: C=C[CH]NC=CBr + [H]; 77.2
- C-Br: [CH]=CNCC=C + [Br]; 83.3
- N-H: C=CC[N]C=CBr + [H]; 86.9
- C-C: [CH]=C + [CH2]NC=CBr; 92.1
- C-N: C=CC[NH] + [CH]=CBr; 101.1
- C-H: C=CCN[C]=CBr + [H]; 105.3
- C-H: C=[C]CNC=CBr + [H]; 108.2
- C-H: [CH]=CCNC=CBr + [H]; 111.5
- C-H: C=CCNC=[C]Br + [H]; 113.0

## C=CCNC=CC

- C-N: [CH2]C=C + CC=C[NH]; 54.0
- C-H: C=C[CH]NC=CC + [H]; 76.7
- N-H: C=CC[N]C=CC + [H]; 83.3
- C-H: [CH2]C=CNCC=C + [H]; 83.7
- C-C: [CH]=C + [CH2]NC=CC; 91.6
- C-N: C=CC[NH] + [CH]=CC; 99.0
- C-C: [CH]=CNCC=C + [CH3]; 101.4
- C-H: C=CCN[C]=CC + [H]; 107.0
- C-H: C=[C]CNC=CC + [H]; 108.0
- C-H: C=CCNC=[C]C + [H]; 109.4
- C-H: [CH]=CCNC=CC + [H]; 111.3